Bonds broken and formed (calculated, isolated molecules, 298.15 K, bond dissociation enthalpies in kJ/mol, ±2 kJ/mol):

COC(=O)CC(=O)N(C)CN(C)C + S -> CS + COC(=O)CC(=O)NCN(C)C
Broken: C-N in COC(=O)CC(=O)N(C)CN(C)C 368.7, S-H in S 380.5
Formed: C-S in CS 311.1, N-H in COC(=O)CC(=O)NCN(C)C 455.6
ΔH = 749.2 - 766.7 = -17.5 kJ/mol